**Enthalpies of isomers (computed, isolated molecules, 298.15 K)**

**C7H12N2O (±0.8 kJ/mol)**

| isomer | enthalpy above the lowest of these (kJ/mol) |
| --- | --- |
| C=C/C=N/C(=O)CN(C)C | 0.0 |
| C=C/C=N\C(=O)CN(C)C | 5.3 |

**C11H13N3O (±1 kJ/mol)**

| isomer | enthalpy above the lowest of these (kJ/mol) |
| --- | --- |
| CN(C)/C(Cc1ccc(C#N)cc1)=N/O | 0.0 |
| CN(C)/C(Cc1ccc(C#N)cc1)=N\O | 15.3 |

**C4H6BNO2 (±1.5 kJ/mol)**

| isomer | enthalpy above the lowest of these (kJ/mol) |
| --- | --- |
| N#CCBCC(=O)O | 0.0 |
| CC#CCB[N+](=O)[O-] | 411.9 |

**C16H22N4O2S (±1.4 kJ/mol)**

| isomer | enthalpy above the lowest of these (kJ/mol) |
| --- | --- |
| O=C(c1nnns1)[C@H](/N=C/[C@H]1C[C@@H]2CC[C@@H]2CO1)C1CCCC1 | 0.0 |
| O=C(c1nnns1)[C@H](/N=C/[C@@H]1C[C@H]2CC[C@H]2CO1)C1CCCC1 | 3.0 |
| O=C(c1nnns1)[C@H](/N=C/[C@H]1C[C@@H]2CC[C@H]2CO1)C1CCCC1 | 30.4 |
| O=C(c1nnns1)[C@H](/N=C\[C@H]1C[C@H]2CC[C@@H]2CO1)C1CCCC1 | 49.6 |

**C13H22N2OS (±3 kJ/mol)**

| isomer | enthalpy above the lowest of these (kJ/mol) |
| --- | --- |
| CS[C@]12CCC[C@H]1C[C@@H](C(=O)N[C@H]1CN1)CC2 | 0.0 |
| CC(=O)[C@H]1CN[C@]2(S)[C@@H](C1)NCC[C@H]1CC[C@@H]12 | 40.3 |
| O[C@H]([C@H]1C[C@@H]2CCN[C@@H]21)N1CC[C@H]2CSC[C@H]21 | 69.5 |

**C3H5ClO (±1 kJ/mol)**

| isomer | enthalpy above the lowest of these (kJ/mol) |
| --- | --- |
| C=C[C@H](O)Cl | 0.0 |
| C=COCCl | 35.2 |
| CO/C=C/Cl | 50.6 |

**C12H20FN3O (±3 kJ/mol)**

| isomer | enthalpy above the lowest of these (kJ/mol) |
| --- | --- |
| CCc1c([C@H](C)[C@@H](F)CN)cc(CN)nc1O | 0.0 |
| CC(C)[C@]1(F)CNCC[C@H]1OCc1ncc[nH]1 | 72.4 |
| C[C@H]1CC[C@](F)(CCCc2nnco2)[C@@H]1CN | 90.3 |

**C12H16N4O6 (±1.3 kJ/mol)**

| isomer | enthalpy above the lowest of these (kJ/mol) |
| --- | --- |
| COC(=O)c1n[nH]c(CO[C@H]2CC[C@]3([N+](=O)[O-])OCC[C@H]23)n1 | 0.0 |
| COC(=O)c1n[nH]c(CO[C@H]2CC[C@@]3([N+](=O)[O-])OCC[C@@H]23)n1 | 6.0 |
| COC(=O)c1n[nH]c(CO[C@H]2CC[C@]3([N+](=O)[O-])OCC[C@@H]23)n1 | 53.2 |
| COC(=O)c1n[nH]c(CO[C@H]2CC[C@@]3([N+](=O)[O-])OCC[C@H]23)n1 | 61.8 |